Effects of one substituent, computed (isolated molecules, 298.15 K, from a machine-learned potential, ±0.02 eV)

Bond dissociation enthalpy:

substituent: molecule, product, bond dissociation enthalpy (eV)
- 4-chlorophenyl: CC(C)(C)CC#Cc1ccc(Cl)cc1, [CH2]C(C)(C)C + [C]#Cc1ccc(Cl)cc1, 5.399
- allyl: C=CCC#CCC(C)(C)C, [C]#CCC=C + [CH2]C(C)(C)C, 5.481
- hydroxymethyl: CC(C)(C)CC#CCO, [CH2]C(C)(C)C + [C]#CCO, 5.488
- H: C#CCC(C)(C)C, [C]#C + [CH2]C(C)(C)C, 5.490
- benzyl: CC(C)(C)CC#CCc1ccccc1, [CH2]C(C)(C)C + [C]#CCc1ccccc1, 5.495
- acetyl: CC(=O)C#CCC(C)(C)C, [C]#CC(C)=O + [CH2]C(C)(C)C, 5.504
- 2-oxopropyl: CC(=O)CC#CCC(C)(C)C, [C]#CCC(C)=O + [CH2]C(C)(C)C, 5.507
- chloromethyl: CC(C)(C)CC#CCCl, [CH2]C(C)(C)C + [C]#CCCl, 5.531

Deprotonation enthalpy:

substituent: molecule, product, deprotonation enthalpy (eV)
- nitro: COC(=O)N1CCC([N+](=O)[O-])CC1, COC(=O)N1CC[C-]([N+](=O)[O-])CC1, 15.208
- formyl: COC(=O)N1CCC(C=O)CC1, COC(=O)N1CC[C-](C=O)CC1, 15.462
- acetyl: COC(=O)N1CCC(C(C)=O)CC1, COC(=O)N1CC[C-](C(C)=O)CC1, 15.653
- carboxy: COC(=O)N1CCC(C(=O)O)CC1, COC(=O)N1CC[C-](C(=O)O)CC1, 15.681
- methylsulfonyl: COC(=O)N1CCC(S(C)(=O)=O)CC1, COC(=O)N1CC[C-](S(C)(=O)=O)CC1, 15.707
- methoxycarbonyl: COC(=O)C1CCN(C(=O)OC)CC1, COC(=O)[C-]1CCN(C(=O)OC)CC1, 15.812
- cyano: COC(=O)N1CCC(C#N)CC1, COC(=O)N1CC[C-](C#N)CC1, 15.933
- carbamoyl: COC(=O)N1CCC(C(N)=O)CC1, COC(=O)N1CC[C-](C(N)=O)CC1, 15.958

Proton affinity:

substituent: molecule, product, proton affinity (eV)
- nitro: CCNC[N+](=O)[O-], CC[NH2+]C[N+](=O)[O-], 8.887
- cyano: CCNCC#N, CC[NH2+]CC#N, 9.047
- chloro: CCNCCl, CC[NH2+]CCl, 9.166
- methylsulfonyl: CCNCS(C)(=O)=O, CC[NH2+]CS(C)(=O)=O, 9.375
- mercapto: CCNCS, CC[NH2+]CS, 9.526
- formyl: CCNCC=O, CC[NH2+]CC=O, 9.649
- methylthio: CCNCSC, CC[NH2+]CSC, 9.688
- methoxycarbonyl: CCNCC(=O)OC, CC[NH2+]CC(=O)OC, 9.797
- acetyl: CCNCC(C)=O, CC[NH2+]CC(C)=O, 9.847
- dimethylamino: CCNCN(C)C, CC[NH2+]CN(C)C, 9.902
- amino: CCNCN, CC[NH2+]CN, 9.922
- cyclopropyl: CCNCC1CC1, CC[NH2+]CC1CC1, 9.959